Computed isomers (gas phase, 298.15 K, ±2 kJ/mol):

**C9H13N3S**

{"isomer": "CCNC(=S)Nc1ccc(N)cc1", "enthalpy_above_the_lowest_of_these_kj_per_mol": 0.0}
{"isomer": "Cc1ccc(NC(=S)NCN)cc1", "enthalpy_above_the_lowest_of_these_kj_per_mol": 4.1}
{"isomer": "c1nc2c([nH]1)[C@@H]1NCCC[C@H]1SC2", "enthalpy_above_the_lowest_of_these_kj_per_mol": 17.7}
{"isomer": "C[C@@H]1C[C@H](NCc2ncccn2)S1", "enthalpy_above_the_lowest_of_these_kj_per_mol": 110.7}
{"isomer": "C[C@@H](c1nccnn1)[C@@H]1CCSC1", "enthalpy_above_the_lowest_of_these_kj_per_mol": 141.3}

**C10H14FN3**

{"isomer": "C=C(c1nc(N)cnc1F)C(C)(C)C", "enthalpy_above_the_lowest_of_these_kj_per_mol": 0.0}
{"isomer": "NNc1cccc(NC[C@@H]2C[C@@H]2F)c1", "enthalpy_above_the_lowest_of_these_kj_per_mol": 171.7}